Computed conformers (isolated molecules, atoms numbered as in the SMILES, hydrogens last, ±0.4 kJ/mol)

**CC1(C)CC[C@@H]2[C@@H](C1)NC[C@]2(Cl)/C=N/O**

conformer: shape, energy above the lowest (kJ/mol)
- 1: C10-C11-C13-N14 -13°; C13-N14-O15-H34 -179°; C1 on C2 equatorial; C3 on C2 axial; C11 on C6 equatorial; N9 on C7 equatorial, 0.00
- 2: C10-C11-C13-N14 -91°; C13-N14-O15-H34 179°; C1 on C2 equatorial; C3 on C2 axial; C11 on C6 equatorial; N9 on C7 equatorial, 9.18
- 3: C10-C11-C13-N14 125°; C13-N14-O15-H34 179°; C1 on C2 equatorial; C3 on C2 axial; C11 on C6 equatorial; N9 on C7 equatorial, 10.84

**CC1(C)CC[C@@H]2[C@@H](C1)NC[C@]2(Cl)/C=N\O**

- 1: C10-C11-C13-N14 -58°; C13-N14-O15-H34 178°; C1 on C2 axial; C3 on C2 equatorial; C11 on C6 equatorial; N9 on C7 equatorial, 0.00
- 2: C10-C11-C13-N14 -20°; C13-N14-O15-H34 178°; C1 on C2 axial; C3 on C2 equatorial; C11 on C6 equatorial; N9 on C7 equatorial, 1.44
- 3: C10-C11-C13-N14 49°; C13-N14-O15-H34 179°; C1 on C2 axial; C3 on C2 equatorial; C11 on C6 equatorial; N9 on C7 equatorial, 2.76
- 4: C10-C11-C13-N14 59°; C13-N14-O15-H34 178°; C1 on C2 axial; C3 on C2 equatorial; C11 on C6 equatorial; N9 on C7 equatorial, 5.16
- 5: C10-C11-C13-N14 172°; C13-N14-O15-H34 -177°; C1 on C2 axial; C3 on C2 equatorial; C11 on C6 equatorial; N9 on C7 equatorial, 12.85

**CC1(C)CCC[C@@H](C(F)F)S1**

- 1: C6-C7-C8-F9 -59°; C1 on C2 axial; C3 on C2 equatorial; C8 on C7 equatorial, 0.00
- 2: C6-C7-C8-F9 53°; C1 on C2 axial; C3 on C2 equatorial; C8 on C7 axial, 5.66
- 3: C6-C7-C8-F9 63°; C1 on C2 equatorial; C3 on C2 axial; C8 on C7 equatorial, 5.71
- 4: C6-C7-C8-F9 -176°; C1 on C2 axial; C3 on C2 equatorial; C8 on C7 axial, 12.28
- 5: C6-C7-C8-F9 -63°, 17.54

**CC1(C)CN[C@@H](Cc2nc(Cl)c(S(C)(=O)=O)nc2NN)C1**

- 1: N5-C6-C7-C8 -70°; C6-C7-C8-N9 -96°; C10-C12-S13-C14 -176°; N17-C18-N19-N20 10°; C18-N19-N20-H38 -88°; hydrogen bond N19-H···N5 1.99 Å, 0.00
- 2: N5-C6-C7-C8 66°; C6-C7-C8-N9 102°; C10-C12-S13-C14 69°; N17-C18-N19-N20 -10°; C18-N19-N20-H38 93°; hydrogen bond N19-H···N5 1.94 Å, 1.09
- 3: N5-C6-C7-C8 -72°; C6-C7-C8-N9 -99°; C10-C12-S13-C14 -69°; N17-C18-N19-N20 9°; C18-N19-N20-H38 21°; hydrogen bond N19-H···N5 1.98 Å, 2.36
- 4: N5-C6-C7-C8 73°; C6-C7-C8-N9 102°; C10-C12-S13-C14 69°; N17-C18-N19-N20 -9°; C18-N19-N20-H38 -23°; hydrogen bond N19-H···N5 1.96 Å, 3.96
- 5: N5-C6-C7-C8 63°; C6-C7-C8-N9 98°; C10-C12-S13-C14 177°; N17-C18-N19-N20 -6°; C18-N19-N20-H38 153°; hydrogen bond N19-H···N5 1.95 Å, 13.04

**CC1(C)CS[C@@H]2SCC[C@@]21S(N)(=O)=O**

- 1: C9-C10-S11-N12 33°; C10-S11-N12-H28 91°, 0.00
- 2: C9-C10-S11-N12 165°; C10-S11-N12-H28 -129°, 6.26
- 3: C9-C10-S11-N12 -72°; C10-S11-N12-H28 120°, 12.84
- 4: C9-C10-S11-N12 -53°; C10-S11-N12-H28 -108°, 14.50

**CC1(C)CSC[C@@H](Cl)[C@H](NN)N1CCl**

- 1: C7-C9-N10-N11 163°; C9-N10-N11-H28 59°; C9-N12-C13-Cl14 -91°, 0.00
- 2: C7-C9-N10-N11 83°; C9-N10-N11-H28 29°; C9-N12-C13-Cl14 -95°, 9.76
- 3: C7-C9-N10-N11 160°; C9-N10-N11-H28 82°; C9-N12-C13-Cl14 -83°, 11.56
- 4: C7-C9-N10-N11 65°; C9-N10-N11-H28 32°; C9-N12-C13-Cl14 -68°, 13.03
- 5: C7-C9-N10-N11 178°; C9-N10-N11-H28 -92°; C9-N12-C13-Cl14 -79°, 18.18